**Weakest bonds (calculated, gas phase, 298.15 K, ±0.5 kcal/mol)**

molecule	weakest bond	bond dissociation enthalpy (kcal/mol)
CCN1CCN([N+](=O)[O-])CC1	N-N	48.8